# Geometry and vibrations (computed, isolated molecules, Å, at the energy minimum)

## C[Si](C)(C)O/C=C\c1ccc(F)cc1, C11H15FOSi

29
C11H15FOSi
H -0.3207 3.5970 1.0069
H 0.9236 -1.1813 -0.4778
C 1.4056 -4.2070 0.9142
O -0.2401 0.7209 -0.2452
C 0.9042 1.9592 -2.4531
C -1.9895 2.5602 -1.5971
C 0.3332 3.5122 0.1377
H -0.9469 -2.9367 2.9466
H 1.3400 3.2961 0.4957
H 0.3518 4.4850 -0.3564
F 2.1431 -5.3194 0.7451
C -0.1137 -1.9041 1.2598
C 0.5104 -4.1511 1.9656
C -0.9963 0.4323 0.8415
H -1.6200 -0.7959 2.3527
H 0.9793 2.8686 -3.0505
C -0.9453 -0.7281 1.5093
Si -0.2573 2.1923 -1.0302
H 2.2763 -3.2420 -0.7778
H 0.5630 1.1549 -3.1051
H -1.6819 1.2070 1.1703
C 1.5661 -3.1555 0.0313
H -2.0286 3.5140 -2.1255
H -2.3543 1.7856 -2.2720
H 0.4119 -4.9923 2.6350
C 0.8059 -2.0060 0.2058
C -0.2427 -2.9963 2.1275
H -2.6811 2.6239 -0.7557
H 1.9038 1.7066 -2.0987

Frequencies (harmonic, cm-1): 8, 25, 54, 62, 126, 130, 137, 154, 158, 185, 193, 209, 266, 276, 300, 311, 416, 423, 442, 470, 561, 603, 640, 674, 678, 696, 704, 725, 726, 767, 770, 779, 828, 840, 858, 863, 870, 875, 930, 932, 959, 984, 1034, 1109, 1118, 1180, 1224, 1264, 1290, 1294, 1295, 1300, 1322, 1340, 1438, 1454, 1458, 1458, 1461, 1467, 1471, 1477, 1550, 1632, 1655, 1702, 3029, 3030, 3033, 3109, 3111, 3117, 3118, 3119, 3121, 3137, 3179, 3183, 3209, 3215, 3241
Zero-point energy: 145.2 kcal/mol
Entropy at 298.15 K (vibrations below 60 cm^-1 counted as 60): 536.5 J/(mol K)
Rotational constants (GHz): 1.417, 0.243, 0.222

## C[Si](C)(C)O/C=C/c1ccc([N+](=O)[O-])cc1, C11H15NO3Si

31
C11H15NO3Si
N -1.3630 -5.7581 0.5149
C -1.2543 -0.0785 0.0095
H 1.1456 5.4790 -0.6275
C -1.3224 -4.3005 0.3927
H 3.0849 3.1916 -1.7082
H 1.2534 3.2600 2.1556
O -2.4406 -6.3126 0.3508
Si 1.0745 3.0451 -0.2968
H 2.6248 1.5098 -1.4846
H 0.7755 -4.2113 0.7919
C 0.3612 4.7211 -0.6190
O -0.3164 -6.3363 0.7741
H -0.3608 4.9917 0.1511
H 0.8590 -1.7530 0.6107
C -0.0801 -2.2636 0.4527
H 2.7962 3.6131 1.3756
H 0.8356 0.2625 -0.1253
C -0.1641 0.6874 -0.1196
C 2.2316 2.5136 -1.6519
H -3.4166 -4.1596 -0.0019
H -0.1459 4.7501 -1.5833
H 1.7321 2.5220 -2.6209
H 2.2719 1.9444 1.5719
C -2.4940 -3.6145 0.1189
C -0.1121 -3.6423 0.5651
H -3.3491 -1.6851 -0.2106
C 1.9257 2.9556 1.3531
C -1.2407 -1.5311 0.1593
C -2.4426 -2.2335 0.0064
H -2.2206 0.4083 -0.0308
O -0.2486 2.0245 -0.2739

Frequencies (harmonic, cm-1): 10, 22, 39, 52, 59, 103, 124, 134, 154, 160, 166, 175, 203, 206, 245, 276, 284, 314, 344, 417, 420, 467, 511, 534, 621, 641, 672, 675, 696, 701, 706, 765, 768, 778, 784, 840, 844, 856, 870, 873, 876, 882, 921, 944, 984, 993, 1032, 1123, 1135, 1184, 1203, 1253, 1295, 1296, 1301, 1315, 1339, 1342, 1378, 1384, 1444, 1454, 1458, 1458, 1467, 1469, 1476, 1537, 1577, 1645, 1646, 1704, 3029, 3030, 3036, 3109, 3111, 3118, 3118, 3120, 3126, 3134, 3178, 3189, 3197, 3234, 3234
Zero-point energy: 151.5 kcal/mol
Entropy at 298.15 K (vibrations below 60 cm^-1 counted as 60): 579.1 J/(mol K)
Rotational constants (GHz): 1.551, 0.143, 0.137